Reaction thermochemistry, calculated (isolated molecules, 298.15 K, machine-learned potential, ±0.7 kcal/mol)

| reaction | type | heat of reaction (kcal/mol) |
| --- | --- | --- |
| CC(=O)N1CCN(C(N)=O)CC1 + ClCl (chlorine) → CC(=O)N1CCN(C(N)=O)CC1Cl + Cl (hydrogen chloride) | chlorination of a saturated carbon | -32.0 |
| CC(=O)N1CCN(C(N)=O)CC1 + C (methane) → CC (ethane) + NC(=O)N1CCN(C=O)CC1 | exchange of groups with methane | 6.6 |
| CC(=O)N1CCN(C(N)=O)CC1 + O (water) → CC(=O)N1CCN(C(=O)O)CC1 + N (ammonia) | hydrolysis of the C(=O)-N bond | -1.6 |
| CC(=O)N1CCN(C(N)=O)CC1 + ClCl (chlorine) → CC(=O)N1CCN(C(N)=O)C(Cl)C1 + Cl (hydrogen chloride) | chlorination of a saturated carbon | -33.8 |
| Oc1cccc(C=CCS)c1 + Br (hydrogen bromide) → Oc1cccc(C(Br)CCS)c1 | addition of hydrogen bromide to the C=C bond | -14.5 |
| Oc1cccc(C=CCS)c1 + O (water) → Oc1cccc(C(O)CCS)c1 | addition of water to the C=C bond | -7.9 |
| Oc1cccc(C=CCS)c1 + C (methane) → CC=Cc1cccc(O)c1 + CS (methanethiol) | exchange of groups with methane | 3.7 |
| Oc1cccc(C=CCS)c1 + ClCl (chlorine) → Oc1cc(Cl)cc(C=CCS)c1 + Cl (hydrogen chloride) | chlorination of the aromatic ring | -29.2 |
| Oc1cccc(C=CCS)c1 + [H][H] (hydrogen) → Oc1cccc(CCCS)c1 | hydrogenation of the C=C bond | -26.6 |
| Oc1cccc(C=CCS)c1 + O (water) → Oc1cccc(CC(O)CS)c1 | addition of water to the C=C bond | -10.0 |
| Oc1cccc(C=CCS)c1 + ClCl (chlorine) → Oc1cccc(C=CC(S)Cl)c1 + Cl (hydrogen chloride) | chlorination of a saturated carbon | -27.0 |
| Oc1cccc(C=CCS)c1 + ClCl (chlorine) → Oc1cc(C=CCS)ccc1Cl + Cl (hydrogen chloride) | chlorination of the aromatic ring | -30.6 |
| COC(=O)c1cc(C(F)(F)F)nc(CO)n1 + C (methane) → COC(=O)c1cc(C)nc(CO)n1 + FC(F)F (fluoroform) | exchange of groups with methane | -2.0 |
| COC(=O)c1cc(C(F)(F)F)nc(CO)n1 + ClCl (chlorine) → O=C(OCCl)c1cc(C(F)(F)F)nc(CO)n1 + Cl (hydrogen chloride) | chlorination of a saturated carbon | -27.7 |
| COC(=O)c1cc(C(F)(F)F)nc(CO)n1 + ClCl (chlorine) → COC(=O)c1nc(CO)nc(C(F)(F)F)c1Cl + Cl (hydrogen chloride) | chlorination of the aromatic ring | -20.2 |
| COC(=O)c1cc(C(F)(F)F)nc(CO)n1 + O[N+](=O)[O-] (nitric acid) → COC(=O)c1nc(CO)nc(C(F)(F)F)c1[N+](=O)[O-] + O (water) | nitration of the aromatic ring with nitric acid | -14.7 |
| COC(=O)c1cc(C(F)(F)F)nc(CO)n1 + O (water) → CO (methanol) + O=C(O)c1cc(C(F)(F)F)nc(CO)n1 | hydrolysis of the C(=O)-O bond | 4.2 |
| COC(=O)c1cc(C(F)(F)F)nc(CO)n1 + ClCl (chlorine) → COC(=O)c1cc(C(F)(F)F)nc(C(O)Cl)n1 + Cl (hydrogen chloride) | chlorination of a saturated carbon | -32.1 |
| COC(=O)c1cc(C(F)(F)F)nc(CO)n1 → COC(=O)c1cc(C(F)(F)F)nc(C=O)n1 + [H][H] (hydrogen) | loss of hydrogen from the alcohol | 23.6 |
| CC(C)C1CCCCC1C + ClCl (chlorine) → CC(C)C1(Cl)CCCCC1C + Cl (hydrogen chloride) | chlorination of a saturated carbon | -33.3 |
| CC(C)C1CCCCC1C + ClCl (chlorine) → CC(CCl)C1CCCCC1C + Cl (hydrogen chloride) | chlorination of a saturated carbon | -27.2 |
| CC(C)C1CCCCC1C + C (methane) → CC (ethane) + CCC1CCCCC1C | exchange of groups with methane | 3.3 |
| COC(=O)CC(F)F + O (water) → CO (methanol) + O=C(O)CC(F)F | hydrolysis of the C(=O)-O bond | 5.3 |
| COC(=O)CC(F)F + ClCl (chlorine) → O=C(CC(F)F)OCCl + Cl (hydrogen chloride) | chlorination of a saturated carbon | -27.7 |
| COC(=O)CC(F)F + ClCl (chlorine) → COC(=O)CC(F)(F)Cl + Cl (hydrogen chloride) | chlorination of a saturated carbon | -27.4 |
| COC(=O)CC(F)F + C (methane) → CCC(=O)OC + FCF | exchange of groups with methane | 7.2 |
| COC(=O)CC(F)F + C (methane) → CCC(F)F + COC=O (methyl formate) | exchange of groups with methane | 7.1 |
| CC(=O)OCC(=O)Nc1cccc(S)c1 + O[N+](=O)[O-] (nitric acid) → CC(=O)OCC(=O)Nc1cccc(S)c1[N+](=O)[O-] + O (water) | nitration of the aromatic ring with nitric acid | -25.9 |
| CC(=O)OCC(=O)Nc1cccc(S)c1 + O[N+](=O)[O-] (nitric acid) → CC(=O)OCC(=O)Nc1cc(S)cc([N+](=O)[O-])c1 + O (water) | nitration of the aromatic ring with nitric acid | -29.8 |
| CC(=O)OCC(=O)Nc1cccc(S)c1 + ClCl (chlorine) → CC(=O)OCC(=O)Nc1cccc(S)c1Cl + Cl (hydrogen chloride) | chlorination of the aromatic ring | -28.9 |
| CC(=O)OCC(=O)Nc1cccc(S)c1 + C (methane) → CC (ethane) + O=COCC(=O)Nc1cccc(S)c1 | exchange of groups with methane | 10.8 |
| CC(=O)OCC(=O)Nc1cccc(S)c1 + ClCl (chlorine) → CC(=O)OCC(=O)Nc1cc(S)ccc1Cl + Cl (hydrogen chloride) | chlorination of the aromatic ring | -29.7 |
| CC(=O)OCC(=O)Nc1cccc(S)c1 + ClCl (chlorine) → CC(=O)OC(Cl)C(=O)Nc1cccc(S)c1 + Cl (hydrogen chloride) | chlorination of a saturated carbon | -26.4 |
| CC(=O)OCC(=O)Nc1cccc(S)c1 + ClCl (chlorine) → O=C(COC(=O)CCl)Nc1cccc(S)c1 + Cl (hydrogen chloride) | chlorination of a saturated carbon | -23.1 |
| CC(=O)OCC(=O)Nc1cccc(S)c1 + O (water) → CC(=O)OCC(=O)O + Nc1cccc(S)c1 | hydrolysis of the C(=O)-N bond | 3.6 |